## Bond dissociation enthalpy by substituent, computed (gas phase, 298.15 K, from a machine-learned potential, ±0.5 kcal/mol)

substituent: molecule, product, bond dissociation enthalpy (kcal/mol)
hydroxymethyl: O=C(NCCO)OCS, O=C([N]CCO)OCS + [H], 108.1
phenyl: O=C(NCc1ccccc1)OCS, O=C([N]Cc1ccccc1)OCS + [H], 108.3
methylthio: CSCNC(=O)OCS, CSC[N]C(=O)OCS + [H], 108.3
dimethylamino: CN(C)CNC(=O)OCS, CN(C)C[N]C(=O)OCS + [H], 108.3
ethyl: CCCNC(=O)OCS, CCC[N]C(=O)OCS + [H], 108.4
mercapto: O=C(NCS)OCS, O=C([N]CS)OCS + [H], 108.6
cyclopropyl: O=C(NCC1CC1)OCS, O=C([N]CC1CC1)OCS + [H], 108.6
vinyl: C=CCNC(=O)OCS, C=CC[N]C(=O)OCS + [H], 108.9
aminomethyl: NCCNC(=O)OCS, NCC[N]C(=O)OCS + [H], 109.0
hydroxy: O=C(NCO)OCS, O=C([N]CO)OCS + [H], 109.8
methoxycarbonyl: COC(=O)CNC(=O)OCS, COC(=O)C[N]C(=O)OCS + [H], 110.0
benzyl: O=C(NCCc1ccccc1)OCS, O=C([N]CCc1ccccc1)OCS + [H], 110.0
acetyl: CC(=O)CNC(=O)OCS, CC(=O)C[N]C(=O)OCS + [H], 110.1
methoxy: COCNC(=O)OCS, COC[N]C(=O)OCS + [H], 110.2
trifluoromethyl: O=C(NCC(F)(F)F)OCS, O=C([N]CC(F)(F)F)OCS + [H], 110.2
cyano: N#CCNC(=O)OCS, N#CC[N]C(=O)OCS + [H], 110.3
formyl: O=CCNC(=O)OCS, O=CC[N]C(=O)OCS + [H], 111.0
methylsulfonyl: CS(=O)(=O)CNC(=O)OCS, CS(=O)(=O)C[N]C(=O)OCS + [H], 111.6
acetamido: CC(=O)NCNC(=O)OCS, CC(=O)NC[N]C(=O)OCS + [H], 111.8
nitro: O=C(NC[N+](=O)[O-])OCS, O=C([N]C[N+](=O)[O-])OCS + [H], 112.3